Conformers, calculated (isolated molecules, atoms numbered as in the SMILES, hydrogens last, ±0.1 kcal/mol)

**CN(/C=C\c1ccco1)C[Si](C)(C)C**

conformer: shape | energy above the lowest (kcal/mol)
1: C1-N2-C3-C4 21°; C3-C4-C5-C6 -157°; C1-N2-C10-Si11 -93°; N2-C10-Si11-C12 52° | 0.00
2: C1-N2-C3-C4 59°; C3-C4-C5-C6 10°; C1-N2-C10-Si11 -108°; N2-C10-Si11-C12 179° | 0.33
3: C1-N2-C3-C4 -22°; C3-C4-C5-C6 -38°; C1-N2-C10-Si11 90°; N2-C10-Si11-C12 61° | 0.54
4: C1-N2-C3-C4 -178°; C3-C4-C5-C6 -166°; C1-N2-C10-Si11 78°; N2-C10-Si11-C12 28° | 0.56
5: C1-N2-C3-C4 -167°; C3-C4-C5-C6 -140°; C1-N2-C10-Si11 -98°; N2-C10-Si11-C12 59° | 1.29

**CN(/C=C/c1cccs1)CCC(=O)O**

1: C1-N2-C3-C4 -7°; C3-C4-C5-C6 -177°; C1-N2-C10-C11 -73°; N2-C10-C11-C12 79°; C10-C11-C12-O13 29° | 0.00
2: C1-N2-C3-C4 -7°; C3-C4-C5-C6 -175°; C1-N2-C10-C11 -69°; N2-C10-C11-C12 -178°; C10-C11-C12-O13 0° | 0.16
3: C1-N2-C3-C4 6°; C3-C4-C5-C6 22°; C1-N2-C10-C11 67°; N2-C10-C11-C12 70°; C10-C11-C12-O13 44° | 0.50
4: C1-N2-C3-C4 -5°; C3-C4-C5-C6 25°; C1-N2-C10-C11 -73°; N2-C10-C11-C12 79°; C10-C11-C12-O13 29° | 0.80

**CN(/C=C/c1cccs1)CO**

1: C1-N2-C3-C4 -7°; C3-C4-C5-C6 -177°; C1-N2-C10-O11 -64°; N2-C10-O11-H22 -64° | 0.00
2: C1-N2-C3-C4 153°; C3-C4-C5-C6 178°; C1-N2-C10-O11 -70°; N2-C10-O11-H22 -61° | 1.27
3: C1-N2-C3-C4 -10°; C3-C4-C5-C6 -176°; C1-N2-C10-O11 -68°; N2-C10-O11-H22 171° | 2.00
4: C1-N2-C3-C4 153°; C3-C4-C5-C6 7°; C1-N2-C10-O11 -70°; N2-C10-O11-H22 -62° | 2.47
5: C1-N2-C3-C4 -9°; C3-C4-C5-C6 -15°; C1-N2-C10-O11 -68°; N2-C10-O11-H22 173° | 3.13

**CN(/C=C\c1cccs1)CO**

1: C1-N2-C3-C4 -154°; C3-C4-C5-C6 -71°; C1-N2-C10-O11 75°; N2-C10-O11-H22 80° | 0.00
2: C1-N2-C3-C4 5°; C3-C4-C5-C6 58°; C1-N2-C10-O11 -72°; N2-C10-O11-H22 -66° | 0.73
3: C1-N2-C3-C4 -25°; C3-C4-C5-C6 -48°; C1-N2-C10-O11 -63°; N2-C10-O11-H22 -62° | 1.07
4: C1-N2-C3-C4 -57°; C3-C4-C5-C6 -22°; C1-N2-C10-O11 -65°; N2-C10-O11-H22 178° | 2.29
5: C1-N2-C3-C4 5°; C3-C4-C5-C6 57°; C1-N2-C10-O11 -74°; N2-C10-O11-H22 170° | 2.46

**CN(/C=C\c1cccs1)CS**

1: C1-N2-C3-C4 168°; C3-C4-C5-C6 49°; C1-N2-C10-S11 -76°; N2-C10-S11-H22 -78° | 0.00
2: C1-N2-C3-C4 -178°; C3-C4-C5-C6 -35°; C1-N2-C10-S11 75°; N2-C10-S11-H22 75° | 0.22
3: C1-N2-C3-C4 -168°; C3-C4-C5-C6 115°; C1-N2-C10-S11 72°; N2-C10-S11-H22 77° | 0.69
4: C1-N2-C3-C4 1°; C3-C4-C5-C6 116°; C1-N2-C10-S11 70°; N2-C10-S11-H22 66° | 1.45
5: C1-N2-C3-C4 -28°; C3-C4-C5-C6 -47°; C1-N2-C10-S11 -66°; N2-C10-S11-H22 -66° | 1.68

**CN(/C=C/c1cccs1)CS(C)(=O)=O**

1: C1-N2-C3-C4 -2°; C3-C4-C5-C6 -180°; C1-N2-C10-S11 -71°; N2-C10-S11-C12 -63° | 0.00
2: C1-N2-C3-C4 0°; C3-C4-C5-C6 28°; C1-N2-C10-S11 -71°; N2-C10-S11-C12 -63° | 0.90
3: C1-N2-C3-C4 -170°; C3-C4-C5-C6 -176°; C1-N2-C10-S11 74°; N2-C10-S11-C12 62° | 1.84
4: C1-N2-C3-C4 -169°; C3-C4-C5-C6 25°; C1-N2-C10-S11 75°; N2-C10-S11-C12 65° | 2.63
5: C1-N2-C3-C4 7°; C3-C4-C5-C6 177°; C1-N2-C10-S11 75°; N2-C10-S11-C12 180° | 2.78